**Proton affinities, computed (gas phase, 298.15 K, machine-learned potential, ±0.03 eV)**

C=C(COC=Cc1cccs1)CC(=O)O

ion formed                    atom  proton affinity (eV)
C=C(COC=Cc1cccs1)CC(O)=[OH+]  O     9.116
C=C(C[OH+]C=Cc1cccs1)CC(=O)O  O     9.045

C=C(COC=Cc1cccs1)c1cccs1

ion formed                    atom  proton affinity (eV)
C=C(C[OH+]C=Cc1cccs1)c1cccs1  O     8.586

C=C(Cl)COC=CC1CCC1

ion formed              atom  proton affinity (eV)
C=C(Cl)C[OH+]C=CC1CCC1  O     8.310